**Bonds broken and formed, calculated (isolated molecules, 298.15 K, bond dissociation enthalpies in kcal/mol, ±0.6 kcal/mol)**

CSc1cccc(NC(=O)CCl)c1 + [H][H] → CSc1cccc(N)c1 + O=CCCl; broken N-C in CSc1cccc(NC(=O)CCl)c1 85.8, H-H in [H][H] 104.1; formed N-H in CSc1cccc(N)c1 89.7, C-H in O=CCCl 89.3; ΔH 189.9 - 179.0 = 10.9 kcal/mol

CSc1cccc(NC(=O)Cc2ccccc2)c1 + C → Cc1ccccc1 + CSc1cccc(NC(C)=O)c1; broken C-C in CSc1cccc(NC(=O)Cc2ccccc2)c1 100.1, C-H in C 104.7; formed C-C in Cc1ccccc1 103.0, C-H in CSc1cccc(NC(C)=O)c1 97.9; ΔH 204.8 - 200.9 = 3.9 kcal/mol

Cc1cccc(NC(=O)CC(C)C)c1 + CCl → C + Cc1cccc(NC(=O)CC(C)C)c1Cl; broken H-C in Cc1cccc(NC(=O)CC(C)C)c1 113.0, C-Cl in CCl 83.6; formed H-C in C 104.7, C-Cl in Cc1cccc(NC(=O)CC(C)C)c1Cl 98.7; ΔH 196.6 - 203.4 = -6.8 kcal/mol

Cc1cccc(NC(=O)CC(F)(F)F)c1 + OO → Cc1cccc(NC(=O)CO)c1 + OC(F)(F)F; broken C-C in Cc1cccc(NC(=O)CC(F)(F)F)c1 94.3, O-O in OO 50.1; formed C-O in Cc1cccc(NC(=O)CO)c1 91.4, C-O in OC(F)(F)F 114.6; ΔH 144.4 - 206.0 = -61.6 kcal/mol